**Conformers, computed (gas phase, atoms numbered as in the SMILES, hydrogens last, from a machine-learned potential, ±0.4 kJ/mol)**

**F[C@H]1C[C@H](/N=N/c2ccncn2)C[C@@H]2CCC[C@H]2O1**

conformer	shape	relative energy (kJ/mol)
1	C3-C4-N5-N6 124°; N5-N6-C7-C8 -35°	0.00
2	C3-C4-N5-N6 124°; N5-N6-C7-C8 27°	0.18
3	C3-C4-N5-N6 128°; N5-N6-C7-C8 137°	2.81
4	C3-C4-N5-N6 -8°; N5-N6-C7-C8 -28°	2.90
5	C3-C4-N5-N6 130°; N5-N6-C7-C8 -34°	12.55

**F[C@H]1C[C@@H](/N=N/c2ccncn2)C[C@H]2CCC[C@@H]2O1**

conformer	shape	relative energy (kJ/mol)
1	C3-C4-N5-N6 -125°; N5-N6-C7-C8 -31°	0.00
2	C3-C4-N5-N6 -123°; N5-N6-C7-C8 32°	0.11
3	C3-C4-N5-N6 -116°; N5-N6-C7-C8 38°	0.36
4	C3-C4-N5-N6 21°; N5-N6-C7-C8 33°	2.74
5	C3-C4-N5-N6 -126°; N5-N6-C7-C8 135°	3.61

**F[C@H]1C[C@H](O[C@H]2COC[C@H]2Cl)CCN1**

conformer	shape	relative energy (kJ/mol)
1	C3-C4-O5-C6 72°; C4-O5-C6-C7 152°; F1 on C2 axial; O5 on C4 equatorial	0.00
2	C3-C4-O5-C6 -72°; C4-O5-C6-C7 152°; F1 on C2 axial; O5 on C4 equatorial	7.73
3	C3-C4-O5-C6 -85°; C4-O5-C6-C7 69°; F1 on C2 axial; O5 on C4 equatorial	14.56
4	C3-C4-O5-C6 83°; C4-O5-C6-C7 90°; F1 on C2 axial; O5 on C4 equatorial	17.99
5	C3-C4-O5-C6 155°; C4-O5-C6-C7 176°	19.38

**F[C@H]1C[C@H](O[C@@H]2COC[C@H]2Cl)CCN1**

conformer	shape	relative energy (kJ/mol)
1	C3-C4-O5-C6 84°; C4-O5-C6-C7 -164°; F1 on C2 axial; O5 on C4 equatorial	0.00
2	C3-C4-O5-C6 155°; C4-O5-C6-C7 -84°; F1 on C2 axial; O5 on C4 equatorial	0.75
3	C3-C4-O5-C6 -56°; C4-O5-C6-C7 -144°; F1 on C2 axial; O5 on C4 equatorial	8.78
4	C3-C4-O5-C6 109°; C4-O5-C6-C7 47°; F1 on C2 axial; O5 on C4 equatorial	13.33
5	C3-C4-O5-C6 85°; C4-O5-C6-C7 -164°; F1 on C2 axial; O5 on C4 equatorial	19.53